Relaxed molecules: calculated positions (Å); atoms in the order of the SMILES, hydrogens last

atom	x (Å)	y (Å)	z (Å)
C1	-1.138	-1.528	-0.951
C2	-0.475	-0.169	-1.171
C3	0.301	-0.193	-2.487
C4	-1.560	0.903	-1.252
C5	0.523	0.088	-0.041
C6	1.330	1.405	0.015
C7	1.276	1.318	1.555
C8	0.068	0.366	1.415
C9	-0.065	-0.776	2.391
O10	1.115	-1.570	2.329
H11	-1.730	-1.532	-0.035
H12	-1.804	-1.772	-1.780
H13	-0.388	-2.316	-0.872
H14	-0.362	-0.416	-3.324
H15	0.775	0.771	-2.678
H16	1.083	-0.954	-2.460
H17	-1.138	1.896	-1.410
H18	-2.166	0.931	-0.346
H19	-2.228	0.691	-2.088
H20	1.227	-0.747	-0.010
H21	0.748	2.250	-0.350
H22	2.309	1.418	-0.460
H23	1.131	2.240	2.113
H24	2.136	0.782	1.951
H25	-0.862	0.941	1.423
H26	-0.202	-0.376	3.400
H27	-0.941	-1.383	2.144
H28	1.041	-2.270	2.978

Bonds of each atom but hydrogen, with their lengths:
C1: C2 1.528, H11 1.091, H12 1.091, H13 1.091
C2: C1 1.528, C3 1.528, C4 1.527, C5 1.529
C3: C2 1.528, H14 1.091, H15 1.091, H16 1.092
C4: C2 1.527, H17 1.090, H18 1.090, H19 1.091
C5: C2 1.529, C6 1.546, C8 1.551, H20 1.093
C6: C5 1.546, C7 1.543, H21 1.089, H22 1.088
C7: C6 1.543, C8 1.544, H23 1.087, H24 1.088
C8: C5 1.551, C7 1.544, C9 1.508, H25 1.093
C9: C8 1.508, O10 1.424, H26 1.094, H27 1.094
O10: C9 1.424, H28 0.957

SMILES: CC(C)(C)[C@H]1CC[C@@H]1CO

atom	x (Å)	y (Å)	z (Å)
C1	-0.231	0.324	2.596
C2	-0.296	-0.361	1.262
O3	-1.044	-1.297	1.059
C4	0.642	0.150	0.185
C5	0.194	-0.177	-1.198
O6	-0.063	-1.499	-1.492
C7	0.084	0.713	-2.185
O8	-0.311	0.376	-3.441
H9	0.806	0.452	2.906
H10	-0.782	-0.245	3.338
H11	-0.664	1.321	2.502
H12	1.613	-0.318	0.396
H13	0.784	1.225	0.295
H14	-0.553	-1.853	-0.736
H15	0.324	1.756	-2.064
H16	-0.502	-0.570	-3.424

Bonds of each atom but hydrogen, with their lengths:
C1: C2 1.501, H9 1.090, H10 1.085, H11 1.091
C2: C1 1.501, O3 1.215, C4 1.517
O3: C2 1.215
C4: C2 1.517, C5 1.490, H12 1.098, H13 1.090
C5: C4 1.490, O6 1.378, C7 1.334
O6: C5 1.378, H14 0.968
C7: C5 1.334, O8 1.359, H15 1.077
O8: C7 1.359, H16 0.965

Double bonds: C2=O3, C5=C7

SMILES: CC(=O)C/C(O)=C/O